**Calculated geometry of C[Si](C)(C)[C@@H]1CC[C@H](CC(=O)O)C1, C10H20O2Si (isolated molecules, Å, at the energy minimum)**

Rotational constants (GHz): 1.296, 0.318, 0.292

33
C[Si](C)(C)[C@@H]1CC[C@H](CC(=O)O)C1
C -0.717 -0.573 1.747
C 0.686 -0.873 3.822
H 0.975 2.416 -0.927
C -0.457 -0.148 -3.660
H -0.602 2.485 -1.714
H 2.317 -1.363 -2.389
H 2.749 0.195 -3.093
H 0.868 2.647 -2.668
Si 0.476 0.272 -2.094
H 1.237 -1.021 0.854
O 1.108 -0.274 4.957
C 0.383 -0.363 0.708
C 0.422 2.124 -1.821
H -2.126 0.661 -0.996
H 0.740 0.671 0.790
O 1.125 -1.931 3.454
H -1.258 -0.090 3.788
H -0.458 -1.224 -3.837
C 2.254 -0.283 -2.246
H -1.497 0.179 -3.601
C -1.899 0.155 1.111
H 2.820 -0.035 -1.346
C -0.327 -0.596 -0.639
H -0.298 -1.671 -0.842
C -0.381 -0.068 3.136
H -0.006 0.332 -4.529
H -2.857 -0.119 1.552
H -0.055 0.974 3.104
H -2.474 -1.013 -0.635
H -1.767 1.231 1.256
H 1.765 -0.865 5.344
C -1.809 -0.187 -0.387
H -0.936 -1.643 1.801